## Calculated electron affinities of radicals (isolated molecules, 298.15 K, ±0.6 kcal/mol)

radical                    anion                       electron affinity (kcal/mol)
COC1SCCCC2(N[O])OCCCC12    COC1SCCCC2(N[O-])OCCCC12    18.1
COC1SC2CC[N]C2c2n[nH]nc21  COC1SC2CC[N-]C2c2n[nH]nc21  27.8
COC1SCCCC2([N]O)OCCCC12    COC1SCCCC2([N-]O)OCCCC12    32.4
COC1SC2CCNC2C2=N[N]N=C21   COC1SC2CCNC2c2n[n-]nc21     84.8